Conformers, calculated (gas phase, atoms numbered as in the SMILES, hydrogens last, machine-learned potential, ±0.004 eV)

CO[C@@](O)(CC#N)C[Si](C)(C)C:

conformer: shape | ΔE (eV)
1: C1-O2-C3-O4 -57°; O2-C3-O4-H16 -72°; O2-C3-C5-C6 171°; O2-C3-C8-Si9 49°; C3-C8-Si9-C10 43° | 0.000
2: C1-O2-C3-O4 60°; O2-C3-O4-H16 57°; O2-C3-C5-C6 -67°; O2-C3-C8-Si9 -60°; C3-C8-Si9-C10 45° | 0.016
3: C1-O2-C3-O4 70°; O2-C3-O4-H16 47°; O2-C3-C5-C6 72°; O2-C3-C8-Si9 176°; C3-C8-Si9-C10 -73° | 0.021
4: C1-O2-C3-O4 63°; O2-C3-O4-H16 55°; O2-C3-C5-C6 -61°; O2-C3-C8-Si9 -171°; C3-C8-Si9-C10 -44° | 0.022
5: C1-O2-C3-O4 -61°; O2-C3-O4-H16 -64°; O2-C3-C5-C6 60°; O2-C3-C8-Si9 -177°; C3-C8-Si9-C10 -167° | 0.043

CO[C@@](O)(CC#N)Cc1cccs1:

1: C1-O2-C3-O4 -58°; O2-C3-O4-H17 -72°; O2-C3-C5-C6 54°; O2-C3-C8-C9 68°; C3-C8-C9-C10 95° | 0.000
2: C1-O2-C3-O4 -54°; O2-C3-O4-H17 -77°; O2-C3-C5-C6 174°; O2-C3-C8-C9 71°; C3-C8-C9-C10 100° | 0.016
3: C1-O2-C3-O4 58°; O2-C3-O4-H17 59°; O2-C3-C5-C6 -68°; O2-C3-C8-C9 -65°; C3-C8-C9-C10 -120° | 0.017
4: C1-O2-C3-O4 60°; O2-C3-O4-H17 56°; O2-C3-C5-C6 179°; O2-C3-C8-C9 -65°; C3-C8-C9-C10 -107° | 0.033
5: C1-O2-C3-O4 -61°; O2-C3-O4-H17 -66°; O2-C3-C5-C6 174°; O2-C3-C8-C9 -66°; C3-C8-C9-C10 69° | 0.083

CO[C@@](O)(CC#N)NC(C)=O:

1: C1-O2-C3-O4 51°; O2-C3-O4-H15 -161°; O2-C3-C5-C6 64°; O2-C3-N8-C9 168°; C3-N8-C9-C10 167°; hydrogen bond O4-H···O11 1.81 Å | 0.000
2: C1-O2-C3-O4 -56°; O2-C3-O4-H15 -76°; O2-C3-C5-C6 59°; O2-C3-N8-C9 79°; C3-N8-C9-C10 -165°; hydrogen bond O4-H···O11 1.78 Å | 0.054
3: C1-O2-C3-O4 44°; O2-C3-O4-H15 -165°; O2-C3-C5-C6 -64°; O2-C3-N8-C9 167°; C3-N8-C9-C10 176°; hydrogen bond O4-H···O11 1.87 Å | 0.102
4: C1-O2-C3-O4 64°; O2-C3-O4-H15 58°; O2-C3-C5-C6 -67°; O2-C3-N8-C9 -63°; C3-N8-C9-C10 180° | 0.152
5: C1-O2-C3-O4 71°; O2-C3-O4-H15 53°; O2-C3-C5-C6 -179°; O2-C3-N8-C9 -65°; C3-N8-C9-C10 -171° | 0.164